## Calculated reaction energies (gas phase, 298.15 K, ±2 to 4 kJ/mol)

reaction	type	ΔH (kJ/mol)
O=C1CC(C2CC2)CCN1 + hydrogen, [H][H] → CC(C)C1CCNC(=O)C1	opening of the three-membered ring with hydrogen	-151
O=C1CC(C2CC2)CCN1 + hydrogen, [H][H] → CCCC1CCNC(=O)C1	opening of the three-membered ring with hydrogen	-149
O=C1CC(C2CC2)CCN1 + chlorine, ClCl → O=C1CC(C2CC2)CC(Cl)N1 + hydrogen chloride, Cl	chlorination of a saturated carbon	-140
O=C1CC(C2CC2)CCN1 + chlorine, ClCl → O=C1CC(C2(Cl)CC2)CCN1 + hydrogen chloride, Cl	chlorination of a saturated carbon	-126
ON=COc1nnsn1 + hydrogen, [H][H] → ONCOc1nnsn1	hydrogenation of the C=N bond	-83
CSCSSCN + chlorine, ClCl → CSCSSC(N)Cl + hydrogen chloride, Cl	chlorination of a saturated carbon	-132
CSCSSCN + hydrogen, [H][H] → CSCS + NCS	cleavage of the disulfide with hydrogen	-14
CSCSSCN + hydrogen peroxide, OO → CS(=O)CSSCN + water, O	oxidation of the sulfur atom with hydrogen peroxide	-223
CSCSSCN + chlorine, ClCl → NCSSCSCCl + hydrogen chloride, Cl	chlorination of a saturated carbon	-117
CC(C)N1C=CCC1 + hydrogen chloride, Cl → CC(C)N1CCC(Cl)C1	addition of hydrogen chloride to the C=C bond	-46
CC(C)N1C=CCC1 + water, O → CC(C)N1CCCC1O	addition of water to the C=C bond	-50
CC(C)N1C=CCC1 + hydrogen bromide, Br → CC(C)N1CCCC1Br	addition of hydrogen bromide to the C=C bond	-91
CC(C)N1C=CCC1 + hydrogen, [H][H] → CC(C)N1CCCC1	hydrogenation of the C=C bond	-103
CC(C)N1C=CCC1 + water, O → CC(C)N1CCC(O)C1	addition of water to the C=C bond	-32
CC(C)N1C=CCC1 + hydrogen bromide, Br → CC(C)N1CCC(Br)C1	addition of hydrogen bromide to the C=C bond	-54
CC(C)N1C=CCC1 + bromine, BrBr → CC(C)N1CCC(Br)C1Br	addition of bromine to the C=C bond	-137
CC(C)N1C=CCC1 + chlorine, ClCl → CC(C)N1C=CCC1Cl + hydrogen chloride, Cl	chlorination of a saturated carbon	-144
CP(C)C1CCCCCC1NC(=O)N1CCCC1 + chlorine, ClCl → CP(C)C1CCCCCC1(Cl)NC(=O)N1CCCC1 + hydrogen chloride, Cl	chlorination of a saturated carbon	-127
CP(C)C1CCCCCC1NC(=O)N1CCCC1 + water, O → CP(C)C1CCCCCC1N + O=C(O)N1CCCC1	hydrolysis of the C(=O)-N bond	19
CP(C)C1CCCCCC1NC(=O)N1CCCC1 + chlorine, ClCl → CP(C)C1CCCC(Cl)CC1NC(=O)N1CCCC1 + hydrogen chloride, Cl	chlorination of a saturated carbon	-128
NC(C(=O)NC[N+](=O)[O-])C1CC1 + chlorine, ClCl → NC(C(=O)NC[N+](=O)[O-])C1(Cl)CC1 + hydrogen chloride, Cl	chlorination of a saturated carbon	-126
NC(C(=O)NC[N+](=O)[O-])C1CC1 + chlorine, ClCl → NC(Cl)(C(=O)NC[N+](=O)[O-])C1CC1 + hydrogen chloride, Cl	chlorination of a saturated carbon	-130
NC(C(=O)NC[N+](=O)[O-])C1CC1 + water, O → NC(C(=O)O)C1CC1 + NC[N+](=O)[O-]	hydrolysis of the C(=O)-N bond	25
NC(C(=O)NC[N+](=O)[O-])C1CC1 + hydrogen, [H][H] → CC(C)C(N)C(=O)NC[N+](=O)[O-]	opening of the three-membered ring with hydrogen	-162
NC(C(=O)NC[N+](=O)[O-])C1CC1 + methane, C → CC(=O)NC[N+](=O)[O-] + aminomethylcyclopropane, NCC1CC1	exchange of groups with methane	28
NC(C(=O)NC[N+](=O)[O-])C1CC1 + methane, C → CC(N)C1CC1 + O=CNC[N+](=O)[O-]	exchange of groups with methane	44
NC(C(=O)NC[N+](=O)[O-])C1CC1 + 3 hydrogen, [H][H] → NCNC(=O)C(N)C1CC1 + 2 water, O	reduction of the nitro group with hydrogen	-447
NC(C(=O)NC[N+](=O)[O-])C1CC1 + hydrogen, [H][H] → CCCC(N)C(=O)NC[N+](=O)[O-]	opening of the three-membered ring with hydrogen	-154
OCC=CC=Cc1ccncc1 + hydrogen chloride, Cl → OCC=CCC(Cl)c1ccncc1	addition of hydrogen chloride to the C=C bond	-28
OCC=CC=Cc1ccncc1 + 1,3-butadiene, C=CC=C → OCC=CC1CC=CCC1c1ccncc1	Diels-Alder reaction with 1,3-butadiene	-141
OCC=CC=Cc1ccncc1 + water, O → OCCC(O)C=Cc1ccncc1	addition of water to the C=C bond	-30
OCC=CC=Cc1ccncc1 + methane, C → CC=CC=Cc1ccncc1 + methanol, CO	exchange of groups with methane	19
OCC=CC=Cc1ccncc1 + nitric acid, O[N+](=O)[O-] → O=[N+]([O-])c1cnccc1C=CC=CCO + water, O	nitration of the aromatic ring with nitric acid	-105
OCC=CC=Cc1ccncc1 + chlorine, ClCl → OCC=CC=Cc1ccncc1Cl + hydrogen chloride, Cl	chlorination of the aromatic ring	-118
OCC=CC=Cc1ccncc1 + methane, C → allyl alcohol, C=CCO + CC=Cc1ccncc1	exchange of groups with methane	38
OCC=CC=Cc1ccncc1 + water, O → OCC(O)CC=Cc1ccncc1	addition of water to the C=C bond	-29
CC(=O)OC=CC1CC1CN + methane, C → ethane, CC + NCC1CC1C=COC=O	exchange of groups with methane	46
CC(=O)OC=CC1CC1CN + chlorine, ClCl → CC(=O)OC=CC1CC1C(N)Cl + hydrogen chloride, Cl	chlorination of a saturated carbon	-141
CC(=O)OC=CC1CC1CN + water, O → CC(=O)OC(O)CC1CC1CN	addition of water to the C=C bond	-71
CC(=O)OC=CC1CC1CN + hydrogen, [H][H] → CC(=O)OC=CCCCCN	opening of the three-membered ring with hydrogen	-135
CC(=O)OC=CC1CC1CN + hydrogen chloride, Cl → CC(=O)OC(Cl)CC1CC1CN	addition of hydrogen chloride to the C=C bond	-65
CC(=O)OC=CC1CC1CN + methane, C → CC(=O)OC=CC1CC1C + methylamine, CN	exchange of groups with methane	26
CC(=O)OC=CC1CC1CN + water, O → CC(=O)OCC(O)C1CC1CN	addition of water to the C=C bond	-43
CC(=O)OC=CC1CC1CN + hydrogen, [H][H] → CC(=O)OCCC1CC1CN	hydrogenation of the C=C bond	-118